**Computed isomers of C3H4ClFO (isolated molecules, 298.15 K, machine-learned potential, ±0.16 kcal/mol)**

{"isomer": "FC[C@@H]1O[C@@H]1Cl", "relative_enthalpy_kcal_per_mol": 0.6}
{"isomer": "FC[C@@H]1O[C@H]1Cl", "relative_enthalpy_kcal_per_mol": 0.0}